Calculated geometry (isolated molecules, Å, at the energy minimum):

**Cc1nc(C[C@@H](C)C(N)=O)c(CO)[nH]1, C9H15N3O2**

Rotational constants (GHz): 0.953, 0.563, 0.460

29
C9H15N3O2
C 0.9610 -1.1901 1.9243
H 0.0989 2.7145 -0.0165
H -2.1562 0.2747 -0.6026
H 2.9328 -1.4686 2.7109
O -0.1056 1.8723 -1.7368
C 0.3087 0.7192 -1.7485
H -0.0280 -1.3757 -2.0019
H 2.2312 1.1738 -1.3154
C -0.3563 0.5233 1.4266
H -0.9201 -0.2715 -4.0537
H 2.1376 -2.9250 2.0958
N 0.6343 0.0798 2.2798
H 1.0644 0.6248 3.0052
N 0.2422 -1.5917 0.8989
H -2.0552 0.6490 -3.0647
C -0.5898 -0.5314 0.5859
O 0.0603 2.8588 0.9405
C -0.6229 -0.4649 -1.9121
H 1.8853 -0.5156 -1.3563
H -1.0698 2.2281 2.4840
H 1.6575 -2.2429 3.6514
C -1.4591 -0.5638 -0.6233
C -0.8696 1.9208 1.4573
C -1.5079 -0.2893 -3.1370
H -2.2228 -1.1084 -3.2036
N 1.6191 0.4241 -1.5876
C 1.9835 -1.9989 2.6406
H -1.8141 1.9611 0.9112
H -2.0396 -1.4864 -0.6525

**Cc1nc(C[C@@]23N[C@]2(CCO)CCS3)c[nH]1, C11H17N3OS**

Rotational constants (GHz): 0.681, 0.399, 0.320

33
C11H17N3OS
O 2.4926 0.6536 -0.1999
C 1.7456 -3.5298 0.7369
H -1.1858 1.9116 -2.9704
C -0.1377 -0.6328 1.7837
H 1.1909 -4.4328 0.4853
N -1.4716 2.4650 -0.0322
N 0.7915 -1.2362 0.9597
C 0.8455 2.2967 -0.9837
C -0.5147 0.7981 1.6112
H -0.4479 0.3636 -2.5531
H 1.8797 -0.0538 0.0710
H -3.2734 1.3049 -1.9267
C 1.9831 1.3359 -1.3209
C -2.4903 0.5491 -1.8942
H -2.3981 2.5473 -0.4365
H -0.1354 -3.6178 2.8107
H 2.8128 1.9171 -1.7227
H 0.8126 3.0851 -1.7432
C -1.1179 1.1462 -2.1939
N 0.0008 -2.7357 2.3531
H 2.1919 -3.1286 -0.1677
H 0.3618 1.4402 1.7011
S -2.3834 -0.1648 -0.2289
H -1.2152 1.0849 2.3968
H -1.3832 -1.4795 3.4277
H 1.6786 0.6338 -2.1051
C -0.6399 -1.5528 2.6555
H -2.7614 -0.2421 -2.5887
H 2.5465 -3.7993 1.4249
C -0.5455 1.7147 -0.9130
C 0.8557 -2.4958 1.3264
C -1.1666 1.0679 0.2753
H 1.0782 2.7860 -0.0384

**Cc1nc(CCc2n[nH]c3c2[C@@H](C#N)CO3)n[nH]1, C11H12N6O**

Rotational constants (GHz): 0.754, 0.340, 0.273

30
C11H12N6O
H -3.0945 1.1348 0.7415
C 1.5181 1.6783 -2.0862
C 0.7147 1.1579 -1.1191
N -0.3576 -1.2692 2.4986
C -2.0383 1.0893 0.4724
H -2.6715 1.6276 -1.5234
C -1.0483 -2.0894 1.6904
N -0.5840 0.0302 2.1761
O 2.8502 1.6109 -1.9212
H -1.5685 2.0019 0.8377
N -1.7575 -1.3672 0.8438
H 3.2094 2.0754 0.0547
H -0.1658 -3.8951 1.0470
C -1.9356 0.9792 -1.0511
H 1.0373 2.6309 -3.9189
C 2.9889 1.1878 -0.5350
H -2.1782 -0.0462 -1.3349
C -0.6010 1.3518 -1.6121
N -0.5589 1.9728 -2.7909
H 1.3938 0.9167 0.9458
N 0.7686 2.1584 -3.0777
H 0.3025 -1.5052 3.2166
H 3.8137 0.4850 -0.4877
C 1.6241 0.5848 -0.0653
H -0.7140 -3.9242 2.7294
C -0.9506 -3.5689 1.7283
C 1.6478 -0.8846 -0.0427
N 1.6900 -2.0398 -0.0004
H -1.8941 -4.0012 1.4099
C -1.4405 -0.0826 1.1744